Calculated conformers (isolated molecules, atoms numbered as in the SMILES, hydrogens last, ±0.4 kJ/mol):

C=C(C)CC[C@H](Cl)OC:

conformer	shape	energy above the lowest (kJ/mol)
1	C1-C2-C4-C5 -114°; C2-C4-C5-C6 59°; C4-C5-C6-Cl7 -176°; C5-C6-O8-C9 -168°	0.0
2	C1-C2-C4-C5 115°; C2-C4-C5-C6 -58°; C4-C5-C6-Cl7 -62°; C5-C6-O8-C9 -170°	1.1
3	C1-C2-C4-C5 2°; C2-C4-C5-C6 178°; C4-C5-C6-Cl7 -174°; C5-C6-O8-C9 -170°	3.3
4	C1-C2-C4-C5 1°; C2-C4-C5-C6 179°; C4-C5-C6-Cl7 67°; C5-C6-O8-C9 -170°	3.5
5	C1-C2-C4-C5 12°; C2-C4-C5-C6 70°; C4-C5-C6-Cl7 -174°; C5-C6-O8-C9 -170°	3.6

C=C(C)CC[C@H](Cl)[S@](C)=O:

conformer	shape	energy above the lowest (kJ/mol)
1	C1-C2-C4-C5 -109°; C2-C4-C5-C6 -179°; C4-C5-C6-Cl7 -72°; C5-C6-S8-C9 58°	0.0
2	C1-C2-C4-C5 2°; C2-C4-C5-C6 -179°; C4-C5-C6-Cl7 -72°; C5-C6-S8-C9 58°	0.2
3	C1-C2-C4-C5 -118°; C2-C4-C5-C6 55°; C4-C5-C6-Cl7 -173°; C5-C6-S8-C9 176°	0.9
4	C1-C2-C4-C5 -111°; C2-C4-C5-C6 61°; C4-C5-C6-Cl7 -170°; C5-C6-S8-C9 51°	3.6